Distorted molecules, calculated positions (bohr) and forces (hartree/bohr, ±0.00018). Atoms in the order of the SMILES, hydrogens last

O=CC/C(=N/O)c1cccs1

Energy above the relaxed shape: 0.0356 hartree

atom,x (bohr),y (bohr),z (bohr),Fx (hartree/bohr),Fy (hartree/bohr),Fz (hartree/bohr)
O1,-4.774,1.660,0.572,-0.0183,0.0258,0.0580
C2,-4.675,0.923,-1.497,0.0679,-0.0332,-0.0548
C3,-2.059,0.711,-2.986,-0.0269,0.0099,-0.0005
C4,0.160,1.596,-1.467,0.0085,0.0062,0.0061
N5,1.009,3.852,-2.042,-0.0322,-0.0404,-0.0068
O6,2.951,4.552,-0.528,0.0113,-0.0116,0.0196
C7,1.124,-0.110,0.560,-0.0186,0.0066,-0.0341
C8,0.241,-2.540,1.043,-0.0452,-0.0041,-0.0365
C9,1.509,-3.742,3.013,-0.0270,0.0041,-0.0261
C10,3.333,-2.169,3.790,0.0563,-0.0796,0.1033
S11,3.630,0.513,2.467,0.0085,0.0577,-0.0233
H12,-6.148,0.072,-2.592,-0.0262,-0.0018,-0.0070
H13,-2.409,2.023,-4.597,0.0101,-0.0124,0.0052
H14,-1.852,-1.277,-3.649,-0.0020,0.0158,0.0013
H15,3.373,6.103,-1.252,0.0127,0.0271,-0.0059
H16,-1.397,-3.482,-0.051,0.0299,0.0209,0.0206
H17,0.852,-5.507,3.702,0.0077,-0.0117,0.0097
H18,4.598,-2.825,5.433,-0.0166,0.0207,-0.0289

C/C(=C/Cc1ccccc1)C(=O)O

Energy above the relaxed shape: 0.0159 hartree

atom,x (bohr),y (bohr),z (bohr),Fx (hartree/bohr),Fy (hartree/bohr),Fz (hartree/bohr)
C1,-2.167,3.816,-4.657,-0.0622,0.0070,0.0010
C2,-2.586,1.834,-2.676,0.0381,-0.0301,-0.0033
C3,-0.930,-0.166,-2.529,-0.0128,0.0174,-0.0014
C4,-0.889,-2.394,-0.746,-0.0266,0.0045,0.0160
C5,1.261,-2.109,1.149,0.0062,-0.0157,-0.0308
C6,3.575,-3.309,0.615,0.0161,0.0150,0.0400
C7,5.619,-3.018,2.387,-0.0447,-0.0015,-0.0451
C8,5.313,-1.523,4.453,0.0137,0.0046,0.0309
C9,3.015,-0.398,4.981,-0.0237,0.0211,0.0002
C10,0.991,-0.597,3.253,0.0136,-0.0035,0.0235
C11,-4.723,2.058,-0.920,0.0207,0.0104,-0.0422
O12,-4.891,1.044,1.060,-0.0121,-0.0159,0.0419
O13,-6.482,3.595,-1.888,-0.0140,0.0031,0.0075
H14,-0.568,3.402,-5.743,0.0230,-0.0037,-0.0156
H15,-3.938,3.887,-5.924,0.0290,-0.0002,0.0153
H16,-2.056,5.680,-3.794,0.0037,0.0012,-0.0016
H17,0.644,-0.109,-3.878,-0.0058,-0.0014,0.0043
H18,-0.625,-4.133,-1.824,0.0017,0.0015,-0.0009
H19,-2.762,-2.569,0.299,0.0259,0.0033,-0.0143
H20,3.889,-4.434,-1.043,-0.0041,-0.0031,-0.0048
H21,7.342,-3.871,1.939,0.0245,-0.0119,-0.0022
H22,6.898,-1.309,5.772,-0.0082,0.0005,-0.0051
H23,2.754,0.786,6.687,0.0039,-0.0104,-0.0128
H24,-0.820,0.270,3.623,0.0005,0.0022,0.0006
H25,-7.785,3.548,-0.615,-0.0067,0.0056,-0.0014

CC#C/N=C\C=C/[N+](=O)[O-]

Energy above the relaxed shape: 0.0120 hartree

atom,x (bohr),y (bohr),z (bohr),Fx (hartree/bohr),Fy (hartree/bohr),Fz (hartree/bohr)
C1,2.077,-3.690,5.782,-0.0048,-0.0154,-0.0100
C2,1.786,-3.193,3.118,-0.0044,0.0173,-0.0669
C3,1.613,-2.678,0.834,0.0003,-0.0112,0.0358
N4,1.510,-2.464,-1.722,-0.0053,0.0112,0.0037
C5,0.366,-0.552,-2.808,0.0071,-0.0119,0.0639
C6,-0.871,1.412,-1.301,-0.0046,0.0104,-0.0117
C7,-2.099,3.509,-2.120,-0.0004,-0.0081,0.0205
N8,-2.447,4.204,-4.681,-0.0180,0.0433,-0.0506
O9,-3.665,6.263,-5.155,0.0264,-0.0488,0.0241
O10,-1.544,2.909,-6.393,-0.0043,0.0026,0.0132
H11,2.671,-5.641,6.014,0.0018,-0.0006,0.0054
H12,3.457,-2.444,6.531,0.0130,0.0100,0.0108
H13,0.308,-3.414,6.727,-0.0084,0.0016,0.0083
H14,0.404,-0.474,-4.741,-0.0005,0.0012,-0.0430
H15,-0.766,1.149,0.736,-0.0013,0.0013,-0.0039
H16,-3.018,4.854,-0.885,0.0033,-0.0027,0.0003